# Calculated conformers of CSC(C)(C)CC(C)C (isolated molecules, atoms numbered as in the SMILES, hydrogens last, from a machine-learned potential, ±0.4 kJ/mol)

| conformer | shape | relative energy (kJ/mol) |
| --- | --- | --- |
| 1 | C1-S2-C3-C4 -179°; S2-C3-C6-C7 -61°; C3-C6-C7-C8 -95° | 0.00 |
| 2 | C1-S2-C3-C4 55°; S2-C3-C6-C7 177°; C3-C6-C7-C8 -93° | 3.37 |
| 3 | C1-S2-C3-C4 179°; S2-C3-C6-C7 75°; C3-C6-C7-C8 -67° | 3.78 |
| 4 | C1-S2-C3-C4 67°; S2-C3-C6-C7 -174°; C3-C6-C7-C8 -141° | 3.88 |
| 5 | C1-S2-C3-C4 53°; S2-C3-C6-C7 -83°; C3-C6-C7-C8 -170° | 4.29 |